# Computed bonds broken and formed (isolated molecules, 298.15 K, bond dissociation enthalpies in kJ/mol, ±3 kJ/mol)

CC(=O)Oc1c[nH]c(-c2ccccc2)n1 + C (methane) -> Cc1c[nH]c(-c2ccccc2)n1 + CC(=O)O (acetic acid)
Broken: C-O in CC(=O)Oc1c[nH]c(-c2ccccc2)n1 442.4, C-H in C (methane) 438.0
Formed: C-C in Cc1c[nH]c(-c2ccccc2)n1 458.7, O-H in CC(=O)O (acetic acid) 457.3
ΔH = 880.4 - 916.0 = -35.6 kJ/mol